**Conformers of NS(=O)(=O)c1cc(CO)c2n[nH]nc2c1, computed (gas phase, atoms numbered as in the SMILES, hydrogens last, machine-learned potential, ±0.004 eV)**

conformer: shape | energy above the lowest (eV)
1: H16-N1-S2-O3 143°; N1-S2-C5-C6 -70°; C6-C7-C8-O9 128°; C7-C8-O9-H21 62° | 0.000
2: H16-N1-S2-O3 -9°; N1-S2-C5-C6 71°; C6-C7-C8-O9 129°; C7-C8-O9-H21 61°; hydrogen bond O9-H···N11 2.29 Å | 0.008
3: H16-N1-S2-O3 121°; N1-S2-C5-C6 68°; C6-C7-C8-O9 8°; C7-C8-O9-H21 71° | 0.025
4: H16-N1-S2-O3 13°; N1-S2-C5-C6 -67°; C6-C7-C8-O9 2°; C7-C8-O9-H21 -178° | 0.042